Bond strengths (calculated, isolated molecules, 298.15 K, from a machine-learned potential, ±0.5 kcal/mol)

C#Cc1ncc(S)cn1:

| bond | radicals formed | bond dissociation enthalpy (kcal/mol) |
| --- | --- | --- |
| S-H | C#Cc1ncc([S])cn1 + [H] (hydrogen atom) | 80.6 |
| C-S | C#Cc1nc[c]cn1 + [SH] (sulfanyl radical) | 88.8 |
| C-H | C#Cc1n[c]c(S)cn1 + [H] (hydrogen atom) | 106.5 |
| C-C | [C]#C + Sc1cn[c]nc1 | 133.8 |
| C-H | [C]#Cc1ncc(S)cn1 + [H] (hydrogen atom) | 133.9 |

O=C(O)CN=CCO:

| bond | radicals formed | bond dissociation enthalpy (kcal/mol) |
| --- | --- | --- |
| C-N | [CH2]C(=O)O + [N]=CCO | 71.9 |
| C-H | O=C(O)CN=C[CH]O + [H] (hydrogen atom) | 78.7 |
| C-C | O=[C]O + [CH2]N=CCO | 79.1 |
| C-O | [CH2]C=NCC(=O)O + [OH] (hydroxyl radical) | 83.2 |
| C-H | O=C(O)[CH]N=CCO + [H] (hydrogen atom) | 86.0 |
| C-C | [CH]=NCC(=O)O + [CH2]O | 89.5 |
| C-H | O=C(O)CN=[C]CO + [H] (hydrogen atom) | 99.1 |
| O-H | [O]CC=NCC(=O)O + [H] (hydrogen atom) | 108.2 |
| C-O | O=[C]CN=CCO + [OH] (hydroxyl radical) | 108.9 |
| O-H | [O]C(=O)CN=CCO + [H] (hydrogen atom) | 110.2 |

CCc1cccc(C(C)C2CC(NO)C2)c1:

| bond | radicals formed | bond dissociation enthalpy (kcal/mol) |
| --- | --- | --- |
| N-O | CCc1cccc(C(C)C2CC([NH])C2)c1 + [OH] (hydroxyl radical) | 62.6 |
| C-N | CCc1cccc(C(C)C2C[CH]C2)c1 + [NH]O | 72.8 |
| O-H | CCc1cccc(C(C)C2CC(N[O])C2)c1 + [H] (hydrogen atom) | 74.1 |
| C-C | [CH3] (methyl radical) + [CH2]c1cccc(C(C)C2CC(NO)C2)c1 | 77.5 |
| C-C | CCc1cccc([CH]C2CC(NO)C2)c1 + [CH3] (methyl radical) | 77.5 |
| C-C | C[CH]c1cccc(CC)c1 + ONC1C[CH]C1 | 78.7 |
| N-H | CCc1cccc(C(C)C2CC([N]O)C2)c1 + [H] (hydrogen atom) | 81.2 |
| C-H | CCc1cccc([C](C)C2CC(NO)C2)c1 + [H] (hydrogen atom) | 88.8 |
| C-H | C[CH]c1cccc(C(C)C2CC(NO)C2)c1 + [H] (hydrogen atom) | 89.1 |
| C-H | CCc1cccc(C(C)C2C[C](NO)C2)c1 + [H] (hydrogen atom) | 95.8 |
| C-H | CCc1cccc(C(C)[C]2CC(NO)C2)c1 + [H] (hydrogen atom) | 99.0 |
| C-H | CCc1cccc(C(C)C2[CH]C(NO)C2)c1 + [H] (hydrogen atom) | 101.3 |
| C-H | [CH2]C(c1cccc(CC)c1)C1CC(NO)C1 + [H] (hydrogen atom) | 101.4 |
| C-C | CCc1c[c]ccc1 + C[CH]C1CC(NO)C1 | 101.5 |
| C-H | [CH2]Cc1cccc(C(C)C2CC(NO)C2)c1 + [H] (hydrogen atom) | 101.7 |
| C-C | [CH2]C (ethyl radical) + CC(c1c[c]ccc1)C1CC(NO)C1 | 101.9 |
| C-H | CCc1cc[c]c(C(C)C2CC(NO)C2)c1 + [H] (hydrogen atom) | 112.1 |
| C-H | CCc1c[c]cc(C(C)C2CC(NO)C2)c1 + [H] (hydrogen atom) | 112.2 |
| C-H | CCc1[c]c(C(C)C2CC(NO)C2)ccc1 + [H] (hydrogen atom) | 112.3 |
| C-H | CCc1[c]ccc(C(C)C2CC(NO)C2)c1 + [H] (hydrogen atom) | 112.8 |

Nc1coc(CO)n1:

| bond | radicals formed | bond dissociation enthalpy (kcal/mol) |
| --- | --- | --- |
| C-O | [CH2]c1nc(N)co1 + [OH] (hydroxyl radical) | 79.1 |
| C-H | Nc1coc([CH]O)n1 + [H] (hydrogen atom) | 80.7 |
| N-H | [NH]c1coc(CO)n1 + [H] (hydrogen atom) | 87.2 |
| O-H | Nc1coc(C[O])n1 + [H] (hydrogen atom) | 107.7 |
| C-C | Nc1co[c]n1 + [CH2]O | 108.4 |
| C-N | [NH2] (amino radical) + OCc1n[c]co1 | 110.4 |
| C-H | Nc1[c]oc(CO)n1 + [H] (hydrogen atom) | 117.6 |